## Computed bond dissociation enthalpies of O=C(O)c1nc(O)c[nH]1 (isolated molecules, 298.15 K, from a machine-learned potential, ±0.5 kcal/mol)

bond,radicals formed,bond dissociation enthalpy (kcal/mol)
C-O,O=[C]c1nc(O)c[nH]1 + [OH],111.4
C-C,O=[C]O + Oc1c[nH][c]n1,113.5
C-O,O=C(O)c1n[c]c[nH]1 + [OH],117.5
O-H,[O]C(=O)c1nc(O)c[nH]1 + [H],112.9
O-H,[O]c1c[nH]c(C(=O)O)n1 + [H],84.6
C-H,O=C(O)c1nc(O)[c][nH]1 + [H],122.8
N-H,O=C(O)C1=NC(O)=C[N]1 + [H],93.3